Conformers (computed, isolated molecules, atoms numbered as in the SMILES, hydrogens last, from a machine-learned potential, ±0.004 eV)

C#CCC[C@H](F)CCl

conformer	shape	ΔE (eV)
1	C2-C3-C4-C5 -64°; C3-C4-C5-F6 -63°; C4-C5-C7-Cl8 -70°	0.000
2	C2-C3-C4-C5 -65°; C3-C4-C5-F6 -64°; C4-C5-C7-Cl8 53°	0.012
3	C2-C3-C4-C5 55°; C3-C4-C5-F6 177°; C4-C5-C7-Cl8 51°	0.015
4	C2-C3-C4-C5 -180°; C3-C4-C5-F6 -62°; C4-C5-C7-Cl8 -69°	0.021
5	C2-C3-C4-C5 -174°; C3-C4-C5-F6 64°; C4-C5-C7-Cl8 -62°	0.043

C#CCC[C@H](F)CO

conformer	shape	ΔE (eV)
1	C2-C3-C4-C5 -64°; C3-C4-C5-F6 -62°; C4-C5-C7-O8 57°; C5-C7-O8-H17 61°	0.000
2	C2-C3-C4-C5 56°; C3-C4-C5-F6 178°; C4-C5-C7-O8 52°; C5-C7-O8-H17 62°	0.014
3	C2-C3-C4-C5 -178°; C3-C4-C5-F6 -60°; C4-C5-C7-O8 -179°; C5-C7-O8-H17 -58°	0.017
4	C2-C3-C4-C5 58°; C3-C4-C5-F6 -177°; C4-C5-C7-O8 176°; C5-C7-O8-H17 -54°	0.046
5	C2-C3-C4-C5 173°; C3-C4-C5-F6 -180°; C4-C5-C7-O8 52°; C5-C7-O8-H17 61°	0.063

C#CCC[C@H](F)c1ccc(C#N)cc1

conformer	shape	ΔE (eV)
1	C2-C3-C4-C5 -64°; C3-C4-C5-F6 -63°; C4-C5-C7-C8 -81°	0.000
2	C2-C3-C4-C5 59°; C3-C4-C5-F6 -178°; C4-C5-C7-C8 -96°	0.002
3	C2-C3-C4-C5 -178°; C3-C4-C5-F6 -60°; C4-C5-C7-C8 -78°	0.040
4	C2-C3-C4-C5 -179°; C3-C4-C5-F6 63°; C4-C5-C7-C8 -69°	0.042
5	C2-C3-C4-C5 79°; C3-C4-C5-F6 62°; C4-C5-C7-C8 -71°	0.062

C#CCC[C@H](F)c1ccc(F)cc1

conformer	shape	ΔE (eV)
1	C2-C3-C4-C5 60°; C3-C4-C5-F6 -178°; C4-C5-C7-C8 -99°	0.000
2	C2-C3-C4-C5 -63°; C3-C4-C5-F6 -61°; C4-C5-C7-C8 97°	0.007
3	C2-C3-C4-C5 -179°; C3-C4-C5-F6 63°; C4-C5-C7-C8 -69°	0.040
4	C2-C3-C4-C5 -177°; C3-C4-C5-F6 -60°; C4-C5-C7-C8 -78°	0.041
5	C2-C3-C4-C5 -78°; C3-C4-C5-F6 -174°; C4-C5-C7-C8 -110°	0.088